Isomers of C11H13N5O6, calculated (gas phase, 298.15 K, ±1.3 kJ/mol)

isomer: relative enthalpy (kJ/mol)
C[C@@H](COC(=O)n1ccnc1C=O)[C@H](O)COc1nnno1: 4
C[C@@H](COC(=O)n1ccnc1C=O)[C@@H](O)COc1nnno1: 0